## Calculated geometry and vibrations of CC(=O)Cc1nccc(N)n1, C7H9N3O (gas phase, Å, at the energy minimum)

Vibrational wavenumbers, cm⁻¹: 27, 39, 85, 149, 197, 232, 298, 356, 360, 430, 444, 462, 492, 529, 562, 630, 704, 770, 812, 817, 836, 879, 980, 1000, 1002, 1023, 1038, 1114, 1121, 1187, 1242, 1257, 1286, 1334, 1390, 1394, 1439, 1464, 1472, 1483, 1503, 1616, 1626, 1661, 1778, 3044, 3069, 3115, 3144, 3166, 3180, 3208, 3603, 3733
Zero-point energy: 417.4 kJ/mol
Entropy at 298.15 K (vibrations below 60 cm^-1 counted as 60): 422.5 J/(mol K)
Rotational constants (GHz): 2.107, 0.725, 0.624

20
CC(=O)Cc1nccc(N)n1
H -0.846 -3.107 -2.168
C 0.601 -2.370 -0.098
H 1.072 2.173 -1.050
H -1.757 0.840 1.007
H 1.633 -2.212 1.768
C 0.064 -1.596 -1.138
N -0.523 -2.160 -2.229
C 1.200 -1.682 0.930
O -0.893 3.457 -0.197
H -0.660 1.452 2.230
C -1.313 1.752 1.411
N 1.291 -0.342 0.968
C 0.803 1.792 -0.068
C -0.522 2.433 0.327
H -2.099 2.413 1.762
H 0.553 -3.449 -0.108
H 1.545 2.111 0.665
N 0.139 -0.265 -1.120
H -1.043 -1.536 -2.820
C 0.756 0.294 -0.073